## Geometry (computed, isolated molecules, Å, at the energy minimum)

42
C16H18F4O2S2
C -1.3229 -3.1306 -0.8335
C -0.2556 -2.1216 -0.3723
F -0.9311 -4.1568 1.8553
H 1.0910 0.1873 -0.8853
H 2.9963 4.9802 1.3866
C 3.5966 4.3314 -0.5706
H -1.3983 -3.0182 -1.9185
H 1.7808 2.2963 -2.5957
F 0.5604 -3.3190 3.1405
H 1.1027 -3.3674 0.6812
C -0.2874 -3.0161 2.1522
C -2.7154 -2.9119 -0.2425
H -2.7281 -3.1545 0.8183
H -1.0064 -0.5823 -1.5858
C -0.8229 -0.6921 -0.5119
C 1.2248 2.9215 -0.6212
C 0.4819 -2.5048 0.9368
S 1.7187 -1.2755 1.4493
H 0.8479 3.7130 1.3317
H -2.5212 0.5309 -0.0071
C 0.8506 0.2742 1.1980
C 1.5418 3.6763 0.5035
C 2.0714 2.8671 -1.7248
H 0.5585 -2.1780 -1.1020
H 3.9289 3.5517 -2.5448
H -4.1593 -1.3361 0.0355
H 4.5245 4.8850 -0.5519
C 0.2571 0.3478 -0.1955
H -2.1081 -0.6204 1.2391
H -3.4088 -3.6013 -0.7265
C -2.1811 -0.4894 0.1621
F -0.1087 0.4905 2.1591
H -0.9814 -4.1494 -0.6483
H -3.3048 -1.2619 -1.4957
C 2.7384 4.3846 0.5229
C 3.2644 3.5777 -1.6934
S -0.2878 2.0112 -0.6453
O -0.7311 1.9126 -2.0070
C -3.1828 -1.4749 -0.4290
F -1.1831 -2.1653 2.6429
O -1.1402 2.5604 0.3649
H 1.6299 1.0282 1.3290
SMILES: O=S(=O)(c1ccccc1)[C@@H]1[C@@H]2CCCC[C@@H]2[C@H](C(F)(F)F)S[C@@H]1F